Calculated positions (Å), relaxed molecules. Atoms in no particular order

atom  x (Å)   y (Å)   z (Å)
O1    0.363   -2.050  0.225
C2    0.390   -1.043  -0.439
C3    -1.258  -2.499  -2.016
H4    1.231   2.841   0.746
S5    -0.487  -0.877  -1.965
C6    -0.648  1.703   1.081
C7    0.693   2.259   1.480
H8    1.133   0.934   -0.839
C9    0.537   0.791   1.217
H10   -1.838  -2.545  -2.933
H11   2.183   -0.091  0.151
H12   0.547   0.133   2.074
C13   1.146   0.201   -0.030
H14   -1.418  1.650   1.834
H15   -1.904  -2.629  -1.154
H16   -0.493  -3.270  -2.016
H17   -1.001  1.912   0.082
H18   0.826   2.580   2.501

Bonds of each atom but hydrogen, with their lengths:
O1: C2 1.207
C2: O1 1.207, S5 1.768, C13 1.512
C3: S5 1.797, H10 1.086, H15 1.085, H16 1.086
S5: C2 1.768, C3 1.797
C6: C7 1.506, C9 1.501, H14 1.078, H17 1.080
C7: H4 1.080, C6 1.506, C9 1.500, H18 1.079
C9: C6 1.501, C7 1.500, H12 1.081, C13 1.508
C13: C2 1.512, H8 1.092, C9 1.508, H11 1.092

Double bond: O1=C2

SMILES: CSC(=O)CC1CC1

Atoms in the order of the SMILES: C3, S5, C2, O1, C13, C9, C7, C6

atom  x (Å)   y (Å)   z (Å)
H1    1.214   -2.762  -0.422
H2    -0.997  -2.952  0.765
O3    2.358   0.532   1.803
H4    -5.254  -1.358  -0.381
C5    3.871   2.415   1.206
C6    -1.354  -2.160  0.119
H7    -0.217  0.186   -2.029
H8    -4.898  0.368   -0.399
C9    -4.670  -0.586  -0.876
H10   2.791   2.039   3.030
C11   -0.443  -1.415  -0.625
H12   4.597   1.595   1.180
O13   1.594   -1.139  0.688
C14   -2.716  -1.894  0.038
H15   1.566   -1.303  -1.378
O16   3.606   2.924   -0.079
H17   -3.413  -2.484  0.619
H18   -4.997  -0.521  -1.913
C19   1.025   -1.698  -0.522
C20   -2.281  -0.145  -1.539
C21   -3.199  -0.884  -0.792
H22   4.317   3.232   1.772
H23   -2.636  0.641   -2.192
C24   1.892   0.151   0.623
O25   1.767   0.854   -0.354
C26   2.639   1.941   1.959
H27   1.765   2.517   1.656
H28   2.993   2.312   -0.500
C29   -0.919  -0.403  -1.456

Bonds of each atom but hydrogen, with their lengths:
O3: C24 1.325, C26 1.445
C5: H12 1.096, O16 1.407, H22 1.089, C26 1.520
C6: H2 1.083, C11 1.392, C14 1.390
C9: H4 1.087, H8 1.091, H18 1.089, C21 1.503
C11: C6 1.392, C19 1.499, C29 1.393
O13: C19 1.449, C24 1.326
C14: C6 1.390, H17 1.082, C21 1.394
O16: C5 1.407, H28 0.963
C19: H1 1.085, C11 1.499, O13 1.449, H15 1.087
C20: C21 1.395, H23 1.082, C29 1.389
C21: C9 1.503, C14 1.394, C20 1.395
C24: O3 1.325, O13 1.326, O25 1.210
O25: C24 1.210
C26: O3 1.445, C5 1.520, H10 1.086, H27 1.090
C29: H7 1.081, C11 1.393, C20 1.389

Double bond: C24=O25
Aromatic bonds: C6:C11, C6:C14, C11:C29, C14:C21, C20:C21, C20:C29

SMILES: Cc1ccc(COC(=O)OCCO)cc1

Atoms in the order of the SMILES: C9, C21, C20, C29, C11, C19, O13, C24, O25, O3, C26, C5, O16, C6, C14

atom  x (Å)   y (Å)   z (Å)
H1    1.790   0.699   0.463
H2    2.889   -2.083  -3.661
C3    -1.347  -0.619  4.708
H4    -1.608  -0.999  -1.508
H5    -2.065  -0.307  5.449
C6    -1.339  -0.152  3.460
H7    -0.205  -1.537  -3.458
C8    -0.987  1.714   1.017
H9    3.184   0.166   -1.491
C10   -0.556  -0.743  -1.500
H11   -0.049  2.238   1.166
H12   -2.177  3.443   1.210
C13   0.237   -1.046  -2.601
C14   -2.143  2.375   1.049
H15   -3.085  1.862   0.902
H16   1.883   -1.098  -4.714
S17   -0.177  -0.615  2.250
C18   2.133   -0.093  -1.498
H19   3.279   -0.385  -3.905
C20   2.458   -1.089  -3.791
C21   -0.012  -0.109  -0.387
C22   1.345   0.214   -0.397
C23   -0.890  0.240   0.790
C24   1.593   -0.729  -2.616
H25   -1.886  -0.171  0.623
H26   -2.080  0.584   3.175
Cl27  -0.188  -1.764  5.269

Bonds of each atom but hydrogen, with their lengths:
C3: H5 1.078, C6 1.333, Cl27 1.723
C6: C3 1.333, S17 1.740, H26 1.083
C8: H11 1.085, C14 1.332, C23 1.495
C10: H4 1.083, C13 1.390, C21 1.392
C13: H7 1.082, C10 1.390, C24 1.393
C14: C8 1.332, H12 1.081, H15 1.083
S17: C6 1.740, C23 1.836
C18: H9 1.082, C22 1.388, C24 1.395
C20: H2 1.091, H16 1.087, H19 1.087, C24 1.503
C21: C10 1.392, C22 1.395, C23 1.509
C22: H1 1.083, C18 1.388, C21 1.395
C23: C8 1.495, S17 1.836, C21 1.509, H25 1.090
C24: C13 1.393, C18 1.395, C20 1.503
Cl27: C3 1.723

Double bonds: C3=C6, C8=C14
Aromatic bonds: C10:C13, C10:C21, C13:C24, C18:C22, C18:C24, C21:C22

C23 [C@H]: H25, S17, C21 anticlockwise seen from C8
C6=C3 Z: S17 and Cl27 on the same side

SMILES: C=C[C@H](S/C=C\Cl)c1ccc(C)cc1

Atoms in the order of the SMILES: C14, C8, C23, S17, C6, C3, Cl27, C21, C22, C18, C24, C20, C13, C10

atom  x (Å)   y (Å)   z (Å)
H1    -2.224  -1.738  0.059
C2    2.420   -1.169  -0.357
H3    1.264   -2.810  0.274
C4    -3.261  2.297   -1.853
H5    -4.195  -0.119  0.010
H6    1.977   1.363   2.996
C7    1.792   0.536   2.315
O8    0.115   -0.712  0.045
C9    -3.493  -0.152  -0.827
H10   0.824   0.085   2.512
C11   -2.190  -0.742  -0.363
C12   2.238   -2.440  -0.011
H13   2.593   -0.196  2.366
H14   -3.168  3.277   -2.250
H15   -0.912  0.895   -0.823
H16   3.394   -0.793  -0.641
H17   3.067   -3.132  -0.019
S18   1.763   1.253   0.704
H19   1.245   0.323   -1.355
H20   -3.943  -0.814  -1.571
C21   -3.374  1.189   -1.395
O22   3.088   1.663   0.340
O23   0.678   2.189   0.650
C24   -1.026  -0.107  -0.435
C25   1.325   -0.152  -0.370

Bonds of each atom but hydrogen, with their lengths:
C2: C12 1.330, H16 1.082, C25 1.494
C4: H14 1.061, C21 1.204
C7: H6 1.087, H10 1.086, H13 1.086, S18 1.764
O8: C24 1.378, C25 1.396
C9: H5 1.093, C11 1.504, H20 1.093, C21 1.461
C11: H1 1.082, C9 1.504, C24 1.328
C12: C2 1.330, H3 1.080, H17 1.080
S18: C7 1.764, O22 1.434, O23 1.434, C25 1.822
C21: C4 1.204, C9 1.461
O22: S18 1.434
O23: S18 1.434
C24: O8 1.378, C11 1.328, H15 1.081
C25: C2 1.494, O8 1.396, S18 1.822, H19 1.096

Double bonds: C2=C12, C11=C24, S18=O22, S18=O23
Triple bond: C4#C21

C25 [C@H]: H19, C2, S18 anticlockwise seen from O8
C11=C24 E: C9 and O8 on opposite sides

SMILES: C#CC/C=C/O[C@H](C=C)S(C)(=O)=O

Atoms in the order of the SMILES: C4, C21, C9, C11, C24, O8, C25, C2, C12, S18, C7, O22, O23